**Computed isomers (gas phase, 298.15 K)**

C13H10FNO (±3 kJ/mol)

isomer: enthalpy above the lowest of these (kJ/mol)
- C#Cc1ccc2c(F)c(CN)ccc2c1O: 160
- CC(=O)c1cc(-c2ccccc2)cc(F)n1: 0
- O=C(c1ccccn1)[C@H](F)c1ccccc1: 59

C7H14N2O4 (±1 kJ/mol)

- O=[N+]([O-])[C@H]1CC[C@H](CCO)[C@H]1NO: 5
- O=[N+]([O-])[C@H]1CC[C@@H](CCO)[C@H]1NO: 20
- O=[N+]([O-])[C@H]1CC[C@@H](CCO)[C@@H]1NO: 0
- O=[N+]([O-])[C@H]1CC[C@H](CCO)[C@@H]1NO: 7

C8H13NO2 (±2 kJ/mol)

- C=CC1CCN(C(=O)O)CC1: 49
- CC[C@H]1CC[C@H](C(N)=O)C1=O: 0

C3H2BrFN2 (±1.4 kJ/mol)

- Fc1cc(Br)[nH]n1: 46
- Fc1c[nH]c(Br)n1: 0

C12H24Si (±1 kJ/mol)

- C[Si](C)(C)[C@]12CCCC[C@@H]1CCC2: 7
- C[Si](C)(C)[C@]12CCCC[C@H]1CCC2: 0

C10H18N5OP (±1.1 kJ/mol)

- CP(C)NC(=O)[C@H]1Cc2[nH]cnc2C[C@H]1NN: 0
- CP(C)NC(=O)[C@H]1Cc2[nH]cnc2C[C@@H]1NN: 3

C11H9FO2 (±1 kJ/mol)

- C=C(/C=C/C(=O)O)c1ccc(F)cc1: 0
- C=C(/C=C\C(=O)O)c1ccc(F)cc1: 21

C9H12O2 (±0.9 kJ/mol)

- C#C[C@H](/C=C\CCO)OC=C: 7
- C#C[C@H](/C=C/CCO)OC=C: 0